Bond lengths and angles (computed, gas phase, atoms numbered as in the SMILES, hydrogens last)

**N#CC[C@H](Cc1ccc([N+](=O)[O-])cc1)N=O**

bond: length (Å)
N1#C2: 1.156
C2-C3: 1.460
C3-C4: 1.523
C4-C5: 1.536
C5-C6: 1.505
C6:C7: 1.396
C7:C8: 1.389
C8:C9: 1.385
C9-N10: 1.469
N10=O11: 1.222
N10-O12: 1.222
C9:C13: 1.386
C13:C14: 1.388
C4-N15: 1.496
N15=O16: 1.205
C14:C6: 1.397

angle: value (degrees)
N1-C2-C3: 177.4
C2-C3-C4: 110.3
C3-C4-C5: 114.9
C3-C4-N15: 112.5
C5-C4-N15: 107.0
C4-C5-C6: 113.2
C5-C6-C7: 120.4
C5-C6-C14: 120.5
C7-C6-C14: 119.1
C6-C7-C8: 120.8
C7-C8-C9: 118.4
C8-C9-N10: 118.9
C8-C9-C13: 122.3
N10-C9-C13: 118.8

**N#CC[C@H](F)N=O**

bond: length (Å)
N1#C2: 1.155
C2-C3: 1.460
C3-C4: 1.519
C4-F5: 1.352
C4-N6: 1.498
N6=O7: 1.199

angle: value (degrees)
N1-C2-C3: 179.2
C2-C3-C4: 111.6
C3-C4-F5: 110.8
C3-C4-N6: 106.5
F5-C4-N6: 112.2
C4-N6-O7: 113.4

**N#CC[C@H](N=O)OC(F)(F)F**

bond: length (Å)
N1#C2: 1.155
C2-C3: 1.460
C3-C4: 1.519
C4-N5: 1.512
N5=O6: 1.197
C4-O7: 1.400
O7-C8: 1.354
C8-F9: 1.312
C8-F10: 1.333
C8-F11: 1.332

angle: value (degrees)
N1-C2-C3: 179.2
C2-C3-C4: 111.4
C3-C4-N5: 105.7
C3-C4-O7: 108.8
N5-C4-O7: 113.2
C4-N5-O6: 113.8
C4-O7-C8: 115.8
O7-C8-F9: 108.0
O7-C8-F10: 112.1
O7-C8-F11: 111.5
F9-C8-F10: 109.3
F9-C8-F11: 109.0
F10-C8-F11: 106.9